Isomers, calculated (gas phase, 298.15 K)

C14H21BrN2O3S (±0.04 eV):

| isomer | ΔH relative to the lowest isomer listed (eV) |
| --- | --- |
| CC(C)[C@H]1N[C@@H](Br)C[C@H]1NS(=O)(=O)c1cccc(CO)c1 | 0.000 |
| CCO[C@H]1COCC[C@@H]1OC[C@]1(C)c2nnsc2C[C@@H]1Br | 1.814 |
| CCO[C@]12C[C@H](Br)C[C@@H](S)[C@@]1(C(=O)[C@@](O)(C#N)N(C)C)C2 | 1.877 |

C15H17N3O5S (±0.015 eV):

| isomer | ΔH relative to the lowest isomer listed (eV) |
| --- | --- |
| CS(=O)(=O)CO[C@H]1C[C@](Cc2cccnn2)(Oc2cccnc2)O1 | 0.000 |
| CS(=O)(=O)CO[C@H]1C[C@@](Cc2cccnn2)(Oc2cccnc2)O1 | 0.016 |

C10H12O3S (±0.01 eV):

| isomer | ΔH relative to the lowest isomer listed (eV) |
| --- | --- |
| CC(=O)O[C@H](C[C@H]1CO1)c1cccs1 | 0.000 |
| CC(=O)O[C@H](C[C@@H]1CO1)c1cccs1 | 0.019 |

C13H20N6O4 (±0.014 eV):

| isomer | ΔH relative to the lowest isomer listed (eV) |
| --- | --- |
| CC(=O)NCC(C)(C)CN(C)c1nncnc1C(=O)O/C=N\O | 0.000 |
| CC(=O)NCC(C)(C)CN(C)c1nncnc1C(=O)O/C=N/O | 0.010 |

C19H32N2O2 (±0.014 eV):

| isomer | ΔH relative to the lowest isomer listed (eV) |
| --- | --- |
| COC(=O)[C@H]1[C@H](C[C@H]2NCC[C@H]3C[C@@]34CCCC[C@@H]24)CN[C@H]1C | 0.000 |
| COC(=O)[C@H]1[C@H](C[C@@H]2NCC[C@H]3C[C@@]34CCCC[C@@H]24)CN[C@H]1C | 0.043 |
| COC(=O)[C@H]1[C@H](C[C@H]2NCC[C@H]3C[C@@]34CCCC[C@H]24)CN[C@@H]1C | 0.791 |

C17H23BN2O3S (±0.015 eV):

| isomer | ΔH relative to the lowest isomer listed (eV) |
| --- | --- |
| C=CCSc1ccnc(CC(=O)[C@H]2[C@H](C=C)CCC[C@@H]2B(O)O)n1 | 0.000 |
| C=CCSc1ccnc(CC(=O)[C@H]2[C@@H](C=C)CCC[C@H]2B(O)O)n1 | 0.003 |
| C=CCSc1ccnc(CC(=O)[C@@H]2[C@H](B(O)O)CCC[C@H]2C=C)n1 | 0.118 |
| C=CCSc1ccnc(CC(=O)[C@H]2[C@H](B(O)O)CCC[C@H]2C=C)n1 | 0.181 |

C11H10O3 (±0.03 eV):

| isomer | ΔH relative to the lowest isomer listed (eV) |
| --- | --- |
| CC(=O)C(=O)CC(=O)c1ccccc1 | 0.000 |
| O=CC(=O)CCC(=O)c1ccccc1 | 0.256 |
| Cc1ccc(C(=O)CC(=O)C=O)cc1 | 0.257 |
| CC(=O)C(=O)C(=O)c1ccc(C)cc1 | 0.261 |
| O=CC(=O)CC(=O)Cc1ccccc1 | 0.407 |
| CC(=O)C(=O)C(=O)Cc1ccccc1 | 0.413 |
| C=C(C)C(=O)C(=O)Oc1ccccc1 | 0.495 |
| C=C/C=C(\Oc1ccccc1)C(=O)O | 0.578 |
| O=C(Oc1ccccc1)C(=O)C1CC1 | 0.791 |
| O=C(CC(=O)[C@H]1CO1)c1ccccc1 | 1.176 |
| Cc1ccc(C(=O)C(=O)[C@H]2CO2)cc1 | 1.329 |
| C=C/C=C(/C(=O)c1ccco1)[C@H]1CO1 | 2.843 |

C8H13F3O (±0.01 eV):

| isomer | ΔH relative to the lowest isomer listed (eV) |
| --- | --- |
| C[C@@H]1CC[C@@H](OC(F)(F)F)CC1 | 0.000 |
| C[C@@H]1CC[C@H](OC(F)(F)F)CC1 | 0.012 |